## Conformers (computed, isolated molecules, atoms numbered as in the SMILES, hydrogens last, machine-learned potential, ±0.4 kJ/mol)

### CN(C)/C=N\C(=O)CCCl

conformer: shape | relative energy (kJ/mol)
1: C1-N2-C4-N5 -177°; C4-N5-C6-O7 34°; N5-C6-C8-C9 157°; C6-C8-C9-Cl10 -71° | 0.0
2: C1-N2-C4-N5 -175°; C4-N5-C6-O7 32°; N5-C6-C8-C9 41°; C6-C8-C9-Cl10 66° | 0.5
3: C1-N2-C4-N5 -4°; C4-N5-C6-O7 -35°; N5-C6-C8-C9 173°; C6-C8-C9-Cl10 178° | 4.8

### CC(=O)C1=C[C@@H](Cl)C1

1: C1-C2-C4-C5 -4° | 0.0
2: C1-C2-C4-C5 -178° | 6.4